Computed bonds broken and formed (isolated molecules, 298.15 K, bond dissociation enthalpies in kJ/mol, ±2 kJ/mol)

O=[N+]([O-])C(Cl)CCOC(F)(F)F + hydrogen ([H][H]) -> CCC(Cl)[N+](=O)[O-] + OC(F)(F)F; broken C-O in O=[N+]([O-])C(Cl)CCOC(F)(F)F 411.4, H-H in hydrogen ([H][H]) 435.4; formed C-H in CCC(Cl)[N+](=O)[O-] 428.5, O-H in OC(F)(F)F 500.1; ΔH 846.8 - 928.6 = -81.8 kJ/mol

O=[N+]([O-])C(Cl)CCc1ccc(C(F)(F)F)cc1 + hydrogen bromide (Br) -> FC(F)(F)c1ccc(Br)cc1 + CCC(Cl)[N+](=O)[O-]; broken C-C in O=[N+]([O-])C(Cl)CCc1ccc(C(F)(F)F)cc1 436.5, Br-H in hydrogen bromide (Br) 364.7; formed C-Br in FC(F)(F)c1ccc(Br)cc1 342.3, C-H in CCC(Cl)[N+](=O)[O-] 428.5; ΔH 801.2 - 770.8 = 30.4 kJ/mol

OC(Cl)CCCF + hydrogen ([H][H]) -> FCCCCCl + water (O); broken C-O in OC(Cl)CCCF 401.5, H-H in hydrogen ([H][H]) 435.4; formed C-H in FCCCCCl 407.9, O-H in water (O) 496.4; ΔH 836.9 - 904.3 = -67.4 kJ/mol